Heats of reaction (computed, isolated molecules, 298.15 K, machine-learned potential, ±0.6 kcal/mol)

{"reaction": "O=C(CO)C(O)CCl + C (methane) → CC(=O)CO + OCCCl", "heat_of_reaction_kcal_per_mol": 3.1, "delta_g_kcal_per_mol": 0.0}
{"reaction": "C=C(C1CO1)C(C)(C)C + ClCl (chlorine) → C=C(C(C)(C)C)C1(Cl)CO1 + Cl (hydrogen chloride)", "heat_of_reaction_kcal_per_mol": -29.1, "delta_g_kcal_per_mol": -28.2}
{"reaction": "N#COCc1nn[nH]n1 + ClCl (chlorine) → N#COC(Cl)c1nn[nH]n1 + Cl (hydrogen chloride)", "heat_of_reaction_kcal_per_mol": -24.6, "delta_g_kcal_per_mol": -23.9}
{"reaction": "O=S(=O)(NC(F)F)c1ccco1 + ClCl (chlorine) → O=S(=O)(NC(F)F)c1occc1Cl + Cl (hydrogen chloride)", "heat_of_reaction_kcal_per_mol": -23.5, "delta_g_kcal_per_mol": -22.6}